## Heats of reaction (calculated, gas phase, 298.15 K, ±0.03 eV)

reaction: type | ΔH (eV) | ΔG (eV)
- CC(=O)Oc1cncc(N(C)C)c1 + O -> CC(=O)O + CN(C)c1cncc(O)c1: hydrolysis of the C(=O)-O bond | -0.105 | -0.157
- CC(=O)Oc1cncc(N(C)C)c1 + C -> CC + CN(C)c1cncc(OC=O)c1: exchange of groups with methane | 0.442 | 0.433
- CC(=O)Oc1cncc(N(C)C)c1 + ClCl -> CC(=O)Oc1cncc(N(C)C)c1Cl + Cl: chlorination of the aromatic ring | -1.147 | -1.090
- CC(=O)Oc1cncc(N(C)C)c1 + O[N+](=O)[O-] -> CC(=O)Oc1cnc([N+](=O)[O-])c(N(C)C)c1 + O: nitration of the aromatic ring with nitric acid | -1.066 | -0.989
- COC(C)(O)OC(F)(F)F + C -> CC + COC(O)OC(F)(F)F: exchange of groups with methane | 0.312 | 0.223
- COC(C)(O)OC(F)(F)F -> C=C(OC)OC(F)(F)F + O: loss of water | 1.006 | 0.498
- COC(C)(O)OC(F)(F)F + ClCl -> CC(O)(OCCl)OC(F)(F)F + Cl: chlorination of a saturated carbon | -1.301 | -1.266
- COC(C)(O)OC(F)(F)F + ClCl -> COC(O)(CCl)OC(F)(F)F + Cl: chlorination of a saturated carbon | -1.056 | -1.031
- CC(C)C1COC(C=O)C1 + NO -> CC(C)C1COC(C=NO)C1 + O: oxime formation | -0.562 | -0.492
- CC(C)C1COC(C=O)C1 + [H][H] -> CC(C)C1COC(CO)C1: hydrogenation of the C=O bond | -0.882 | -0.474
- CC(C)C1COC(C=O)C1 + OO -> CC(C)C1COC(C(=O)O)C1 + O: oxidation of the C(=O)-H group with hydrogen peroxide | -3.853 | -3.768
- CC(C)C1COC(C=O)C1 + CN -> CN=CC1CC(C(C)C)CO1 + O: imine formation with methylamine | -0.232 | -0.167
- C=Cc1ccoc1NN + Br -> NNc1occc1CCBr: addition of hydrogen bromide to the C=C bond | -0.630 | -0.151
- C=Cc1ccoc1NN + [H][H] -> CCc1ccoc1NN: hydrogenation of the C=C bond | -1.188 | -0.818
- C=Cc1ccoc1NN + ClCl -> C=Cc1cc(Cl)oc1NN + Cl: chlorination of the aromatic ring | -1.146 | -1.127
- C=Cc1ccoc1NN + C=CC=C -> NNc1occc1C1CC=CCC1: Diels-Alder reaction with 1,3-butadiene | -1.602 | -0.961
- CSCC(C)CC1CC1 + OO -> CC(CC1CC1)CS(C)=O + O: oxidation of the sulfur atom with hydrogen peroxide | -2.285 | -2.215
- CSCC(C)CC1CC1 + C -> CCC1CC1 + CCCSC: exchange of groups with methane | 0.199 | 0.080
- CSCC(C)CC1CC1 + [H][H] -> CCCCC(C)CSC: opening of the three-membered ring with hydrogen | -1.543 | -1.222
- CSCC(C)CC1CC1 + [H][H] -> CSCC(C)CC(C)C: opening of the three-membered ring with hydrogen | -1.610 | -1.264